## Heats of reaction, calculated (isolated molecules, 298.15 K, ±0.7 kcal/mol)

{"reaction": "CCc1cnc(C(=O)OC)cn1 + O[N+](=O)[O-] -> CCc1cnc(C(=O)OC)c([N+](=O)[O-])n1 + O", "type": "nitration of the aromatic ring with nitric acid", "heat_of_reaction_kcal_per_mol": -22.1, "gibbs_energy_of_reaction_kcal_per_mol": -20.7}
{"reaction": "N#CC1CCC(C=O)C1 + NO -> N#CC1CCC(C=NO)C1 + O", "type": "oxime formation", "heat_of_reaction_kcal_per_mol": -12.7, "gibbs_energy_of_reaction_kcal_per_mol": -11.1}
{"reaction": "c1ccc(-c2ccnc(-c3ccccc3)c2)cc1 + O[N+](=O)[O-] -> O=[N+]([O-])c1cnc(-c2ccccc2)cc1-c1ccccc1 + O", "type": "nitration of the aromatic ring with nitric acid", "heat_of_reaction_kcal_per_mol": -24.7, "gibbs_energy_of_reaction_kcal_per_mol": -23.3}
{"reaction": "COC1CCN(C#N)C1 + ClCl -> COC1(Cl)CCN(C#N)C1 + Cl", "type": "chlorination of a saturated carbon", "heat_of_reaction_kcal_per_mol": -32.6, "gibbs_energy_of_reaction_kcal_per_mol": -31.7}